# Heats of reaction (calculated, isolated molecules, 298.15 K, ±0.9 kcal/mol)

reaction: reaction enthalpy (kcal/mol); Gibbs energy of reaction (kcal/mol)
O=C1NC(c2ccc(Cl)cc2)C1[N+](=O)[O-] + chlorine, ClCl → O=C1NC(c2ccc(Cl)cc2)C1(Cl)[N+](=O)[O-] + hydrogen chloride, Cl: -23.8; -22.8
O=C1NC(c2ccc(Cl)cc2)C1[N+](=O)[O-] + nitric acid, O[N+](=O)[O-] → O=C1NC(c2ccc(Cl)cc2[N+](=O)[O-])C1[N+](=O)[O-] + water, O: -26.1; -23.9
O=C1NC(c2ccc(Cl)cc2)C1[N+](=O)[O-] + 3 hydrogen, [H][H] → NC1C(=O)NC1c1ccc(Cl)cc1 + 2 water, O: -109.4; -106.4
O=C1NC(c2ccc(Cl)cc2)C1[N+](=O)[O-] + chlorine, ClCl → O=C1NC(Cl)(c2ccc(Cl)cc2)C1[N+](=O)[O-] + hydrogen chloride, Cl: -27.8; -26.8
O=C1NC(c2ccccc2)C1c1cccs1 + nitric acid, O[N+](=O)[O-] → O=C1NC(c2ccccc2[N+](=O)[O-])C1c1cccs1 + water, O: -29.1; -26.7
O=C1NC(c2ccccc2)C1c1cccs1 + chlorine, ClCl → O=C1NC(c2ccccc2)C1(Cl)c1cccs1 + hydrogen chloride, Cl: -27.9; -27.1
O=C1NC(c2ccccc2)C1c1cccs1 + chlorine, ClCl → O=C1NC(c2ccccc2)C1c1sccc1Cl + hydrogen chloride, Cl: -28.7; -27.8
O=C1NC(c2ccccc2)C1c1cccs1 + chlorine, ClCl → O=C1NC(c2ccccc2Cl)C1c1cccs1 + hydrogen chloride, Cl: -29.8; -28.8